Conformers, calculated (isolated molecules, atoms numbered as in the SMILES, hydrogens last, machine-learned potential, ±0.4 kJ/mol)

NN[C@@H]1CC[C@@H]2CCO[C@@]2(CCCc2ccccc2)S1:

conformer: shape, relative energy (kJ/mol)
1: H21-N1-N2-C3 81°; N1-N2-C3-C4 60°; O9-C10-C11-C12 58°; C10-C11-C12-C13 -151°; C11-C12-C13-C14 66°, 0.0
2: H21-N1-N2-C3 155°; N1-N2-C3-C4 -174°; O9-C10-C11-C12 37°; C10-C11-C12-C13 61°; C11-C12-C13-C14 179°, 8.3
3: H21-N1-N2-C3 33°; N1-N2-C3-C4 66°; O9-C10-C11-C12 -63°; C10-C11-C12-C13 74°; C11-C12-C13-C14 61°, 9.4
4: H21-N1-N2-C3 -31°; N1-N2-C3-C4 -81°; O9-C10-C11-C12 61°; C10-C11-C12-C13 175°; C11-C12-C13-C14 -56°, 10.1
5: H21-N1-N2-C3 -85°; N1-N2-C3-C4 -69°; O9-C10-C11-C12 53°; C10-C11-C12-C13 77°; C11-C12-C13-C14 49°, 12.0

NN[C@@H]1CC[C@H]2CCO[C@@]2(CCCc2ccccc2)S1:

1: H21-N1-N2-C3 -41°; N1-N2-C3-C4 -169°; O9-C10-C11-C12 55°; C10-C11-C12-C13 179°; C11-C12-C13-C14 63°; N2 on C3 axial; C7 on C6 axial; O9 on C10 equatorial; C11 on C10 axial, 0.0
2: H21-N1-N2-C3 -31°; N1-N2-C3-C4 177°; O9-C10-C11-C12 33°; C10-C11-C12-C13 64°; C11-C12-C13-C14 63°, 7.7
3: H21-N1-N2-C3 -161°; N1-N2-C3-C4 59°; O9-C10-C11-C12 53°; C10-C11-C12-C13 -177°; C11-C12-C13-C14 -62°, 10.2
4: H21-N1-N2-C3 -160°; N1-N2-C3-C4 60°; O9-C10-C11-C12 174°; C10-C11-C12-C13 168°; C11-C12-C13-C14 -64°, 10.4
5: H21-N1-N2-C3 85°; N1-N2-C3-C4 -68°; O9-C10-C11-C12 -179°; C10-C11-C12-C13 171°; C11-C12-C13-C14 -65°, 13.6

NN[C@@H]1CC[C@H]2CCO[C@]2(CCCc2ccccc2)S1:

1: H21-N1-N2-C3 30°; N1-N2-C3-C4 -163°; O9-C10-C11-C12 -53°; C10-C11-C12-C13 -160°; C11-C12-C13-C14 67°; N2 on C3 equatorial; C7 on C6 equatorial; O9 on C10 equatorial; C11 on C10 axial, 0.0
2: H21-N1-N2-C3 -87°; N1-N2-C3-C4 67°; O9-C10-C11-C12 -52°; C10-C11-C12-C13 169°; C11-C12-C13-C14 -62°; N2 on C3 equatorial; C7 on C6 equatorial; O9 on C10 equatorial; C11 on C10 axial, 0.2
3: H21-N1-N2-C3 -32°; N1-N2-C3-C4 -176°; O9-C10-C11-C12 -73°; C10-C11-C12-C13 59°; C11-C12-C13-C14 175°; N2 on C3 equatorial; C7 on C6 equatorial; O9 on C10 equatorial; C11 on C10 axial, 4.9
4: H21-N1-N2-C3 -87°; N1-N2-C3-C4 67°; O9-C10-C11-C12 -53°; C10-C11-C12-C13 -180°; C11-C12-C13-C14 178°; N2 on C3 equatorial; C7 on C6 equatorial; O9 on C10 equatorial; C11 on C10 axial, 5.3
5: H21-N1-N2-C3 85°; N1-N2-C3-C4 62°; O9-C10-C11-C12 -73°; C10-C11-C12-C13 61°; C11-C12-C13-C14 59°; N2 on C3 equatorial; C7 on C6 equatorial; O9 on C10 equatorial; C11 on C10 axial, 7.4

NN[C@@H]1CC[C@@H]2CCO[C@@H]2C1:

1: H12-N1-N2-C3 153°; N1-N2-C3-C4 -72°; N2 on C3 equatorial; C7 on C6 axial; O9 on C10 equatorial, 0.0
2: H12-N1-N2-C3 151°; N1-N2-C3-C4 56°; N2 on C3 equatorial; C7 on C6 axial; O9 on C10 equatorial, 4.6
3: H12-N1-N2-C3 -29°; N1-N2-C3-C4 -77°, 5.8
4: H12-N1-N2-C3 157°; N1-N2-C3-C4 -74°, 7.4
5: H12-N1-N2-C3 85°; N1-N2-C3-C4 -70°, 9.5

NN[C@@H]1CC[C@@H]2CCO[C@H]2C1:

1: H12-N1-N2-C3 -88°; N1-N2-C3-C4 -167°; N2 on C3 axial; C7 on C6 equatorial; O9 on C10 equatorial, 0.0
2: H12-N1-N2-C3 87°; N1-N2-C3-C4 -167°; N2 on C3 axial; C7 on C6 equatorial; O9 on C10 equatorial, 4.0
3: H12-N1-N2-C3 91°; N1-N2-C3-C4 -60°; N2 on C3 axial; C7 on C6 equatorial; O9 on C10 equatorial, 8.3
4: H12-N1-N2-C3 90°; N1-N2-C3-C4 69°; N2 on C3 axial; C7 on C6 equatorial; O9 on C10 equatorial, 17.8

NN[C@@H]1CC[C@H]2CCO[C@@H]2C1:

1: H12-N1-N2-C3 87°; N1-N2-C3-C4 -73°; N2 on C3 equatorial; C7 on C6 equatorial; O9 on C10 equatorial, 0.0
2: H12-N1-N2-C3 -87°; N1-N2-C3-C4 -166°; N2 on C3 equatorial; C7 on C6 equatorial; O9 on C10 equatorial, 0.1
3: H12-N1-N2-C3 -89°; N1-N2-C3-C4 -71°; N2 on C3 equatorial; C7 on C6 equatorial; O9 on C10 equatorial, 2.2
4: H12-N1-N2-C3 86°; N1-N2-C3-C4 -176°; N2 on C3 equatorial; C7 on C6 equatorial; O9 on C10 equatorial, 3.5
5: H12-N1-N2-C3 -153°; N1-N2-C3-C4 -167°; N2 on C3 equatorial; C7 on C6 equatorial; O9 on C10 equatorial, 3.9